**Deprotonation enthalpies, computed (isolated molecules, 298.15 K, ±0.02 eV)**

**C=CSC(C=C)C=O**

| ion formed | atom | deprotonation enthalpy (eV) |
| --- | --- | --- |
| C=CS[C-](C=C)C=O | C | 14.559 |

**C=CSC(C=C)CCO**

| ion formed | atom | deprotonation enthalpy (eV) |
| --- | --- | --- |
| C=CSC(C=C)CC[O-] | O | 15.962 |

**C=CSC(C=C)S(C)=O**

| ion formed | atom | deprotonation enthalpy (eV) |
| --- | --- | --- |
| C=CS[C-](C=C)S(C)=O | C | 15.010 |
| C=CSC(C=C)S([CH2-])=O | C | 15.936 |